# Enthalpies of isomers, computed (gas phase, 298.15 K)

## C6H7NO2 (±0.19 kcal/mol)

isomer,enthalpy above the lowest of these (kcal/mol)
CC#C[C@H]1C(=O)N[C@H]1O,0.0
CC#C[C@H]1C(=O)N[C@@H]1O,1.6

## C10H13NO (±0.2 kcal/mol)

isomer,enthalpy above the lowest of these (kcal/mol)
C#C[C@H](C=C)C[C@@H](C=C)C(N)=O,0.0
C#C[C@H](C=C)C[C@H](C=C)C(N)=O,1.0

## C6H9FO2S (±0.2 kcal/mol)

isomer,enthalpy above the lowest of these (kcal/mol)
CS(=O)(=O)/C=C/C=C/CF,0.0
CS(=O)(=O)/C=C/C=C\CF,2.2
CS(=O)(=O)/C=C\C=C\CF,2.7
CS(=O)(=O)/C=C\C=C/CF,5.1

## C14H15N3O2S (±0.9 kcal/mol)

isomer,enthalpy above the lowest of these (kcal/mol)
O=S(=O)(Nc1ccccn1)[C@H]1CNc2ccccc2C1,0.0
c1ccc(C[C@H]2CSCO[C@H]2Oc2nccnn2)cc1,36.5